Molecules relaxed and distorted: computed positions (Å); atoms in the order of the SMILES, hydrogens last

## CC(=O)C[C@H]1O[C@H]1Cl

Relaxed:
atom x y z
C1 0.619 -2.009 1.160
C2 0.502 -0.531 0.914
O3 0.459 0.278 1.814
C4 0.432 -0.096 -0.536
C5 0.096 1.355 -0.662
O6 -0.443 1.777 -1.938
C7 -1.275 1.818 -0.817
Cl8 -2.619 0.688 -0.775
H9 0.804 -2.197 2.214
H10 -0.309 -2.496 0.859
H11 1.419 -2.435 0.554
H12 1.402 -0.295 -0.999
H13 -0.298 -0.705 -1.068
H14 0.805 2.053 -0.232
H15 -1.594 2.796 -0.487

3.576 eV higher:
atom x y z
C1 0.606 -2.016 1.175
C2 0.594 -0.500 0.848
O3 0.531 0.192 1.834
C4 0.478 -0.051 -0.461
C5 0.100 1.252 -0.710
O6 -0.386 1.947 -1.819
C7 -1.221 1.969 -0.755
Cl8 -2.544 0.701 -0.861
H9 0.932 -2.216 2.101
H10 -0.295 -2.530 0.817
H11 1.337 -2.498 0.535
H12 1.423 -0.142 -1.123
H13 -0.314 -0.747 -1.247
H14 0.881 2.093 -0.281
H15 -1.587 2.759 -0.540

## C=C[C@H](S/C=C\B(O)O)[S@@](C)=O

Relaxed:
atom x y z
C1 -2.643 2.055 1.058
C2 -1.920 0.987 0.727
C3 -0.513 1.072 0.248
S4 -0.473 0.456 -1.459
C5 1.266 0.303 -1.721
C6 1.829 -0.861 -2.068
B7 1.128 -2.279 -2.180
O8 1.265 -3.005 -3.333
O9 0.445 -2.863 -1.183
S10 0.629 0.023 1.243
C11 0.158 0.629 2.863
O12 0.112 -1.371 1.163
H13 -2.236 3.055 0.988
H14 -3.665 1.955 1.393
H15 -2.335 -0.013 0.781
H16 -0.117 2.089 0.314
H17 1.839 1.223 -1.661
H18 2.891 -0.805 -2.308
H19 1.746 -2.536 -4.013
H20 0.349 -2.328 -0.379
H21 0.315 1.706 2.901
H22 -0.881 0.379 3.052
H23 0.810 0.130 3.575

0.281 eV higher:
atom x y z
C1 -2.631 2.050 1.080
C2 -1.889 0.977 0.709
C3 -0.500 1.058 0.264
S4 -0.487 0.442 -1.435
C5 1.261 0.278 -1.710
C6 1.808 -0.834 -2.108
B7 1.115 -2.308 -2.172
O8 1.265 -2.993 -3.334
O9 0.437 -2.898 -1.177
S10 0.623 0.030 1.241
C11 0.198 0.650 2.876
O12 0.106 -1.388 1.179
H13 -2.214 3.047 0.984
H14 -3.685 1.954 1.384
H15 -2.302 -0.033 0.815
H16 -0.131 2.110 0.279
H17 1.821 1.229 -1.667
H18 2.867 -0.796 -2.324
H19 1.758 -2.534 -3.986
H20 0.366 -2.337 -0.363
H21 0.306 1.698 2.914
H22 -0.884 0.392 3.050
H23 0.789 0.143 3.593

## COCC(=O)OO[N+](=O)[O-]

0.345 eV higher:
atom x y z
C1 0.446 1.392 -1.970
O2 0.102 0.052 -2.171
C3 -0.663 -0.472 -1.186
C4 0.069 -0.787 0.129
O5 1.281 -0.629 0.299
O6 -0.770 -1.287 1.042
O7 -0.119 -1.680 2.195
N8 0.101 -0.420 3.028
O9 -0.296 0.606 2.602
O10 0.664 -0.774 4.029
H11 1.057 1.718 -2.802
H12 1.120 1.534 -1.026
H13 -0.407 2.038 -1.775
H14 -1.497 0.179 -0.920
H15 -1.096 -1.430 -1.516

Relaxed:
atom x y z
C1 0.485 1.413 -1.918
O2 0.130 0.062 -2.167
C3 -0.670 -0.477 -1.170
C4 0.113 -0.789 0.093
O5 1.271 -0.642 0.304
O6 -0.793 -1.290 1.025
O7 -0.128 -1.674 2.200
N8 0.094 -0.458 3.039
O9 -0.286 0.576 2.596
O10 0.636 -0.769 4.048
H11 1.056 1.746 -2.777
H12 1.096 1.504 -1.020
H13 -0.411 2.031 -1.816
H14 -1.503 0.180 -0.898
H15 -1.089 -1.413 -1.541